Bond dissociation enthalpies of CC(O)(CCO)c1cc(C(=O)CO)cnc1N, computed (isolated molecules, 298.15 K, ±3 kJ/mol)

bond: radicals formed | bond dissociation enthalpy (kJ/mol)
- C-C: methyl radical, [CH3] + Nc1ncc(C(=O)CO)cc1[C](O)CCO | 304
- C-C: C[C](O)c1cc(C(=O)CO)cnc1N + [CH2]CO | 320
- C-H: CC(O)(CCO)c1cc(C(=O)[CH]O)cnc1N + hydrogen atom, [H] | 338
- C-C: CC(O)(CCO)c1cc([C]=O)cnc1N + [CH2]O | 348
- C-C: [CH2]C(C)(O)c1cc(C(=O)CO)cnc1N + [CH2]O | 370
- C-O: [CH2]C(=O)c1cnc(N)c(C(C)(O)CCO)c1 + hydroxyl radical, [OH] | 386
- C-H: CC(O)(C[CH]O)c1cc(C(=O)CO)cnc1N + hydrogen atom, [H] | 390
- C-O: [CH2]CC(C)(O)c1cc(C(=O)CO)cnc1N + hydroxyl radical, [OH] | 393
- C-O: C[C](CCO)c1cc(C(=O)CO)cnc1N + hydroxyl radical, [OH] | 396
- C-C: C[C](O)CCO + Nc1[c]cc(C(=O)CO)cn1 | 408
- N-H: CC(O)(CCO)c1cc(C(=O)CO)cnc1[NH] + hydrogen atom, [H] | 411
- C-H: CC(O)([CH]CO)c1cc(C(=O)CO)cnc1N + hydrogen atom, [H] | 422
- C-H: [CH2]C(O)(CCO)c1cc(C(=O)CO)cnc1N + hydrogen atom, [H] | 432
- C-C: CC(O)(CCO)c1c[c]cnc1N + O=[C]CO | 434
- O-H: CC(O)(CC[O])c1cc(C(=O)CO)cnc1N + hydrogen atom, [H] | 435
- C-N: CC(O)(CCO)c1[c]ncc(C(=O)CO)c1 + amino radical, [NH2] | 441
- O-H: CC(O)(CCO)c1cc(C(=O)C[O])cnc1N + hydrogen atom, [H] | 445
- C-H: CC(O)(CCO)c1cc(C(=O)CO)[c]nc1N + hydrogen atom, [H] | 445
- O-H: CC([O])(CCO)c1cc(C(=O)CO)cnc1N + hydrogen atom, [H] | 446
- C-H: CC(O)(CCO)c1[c]c(C(=O)CO)cnc1N + hydrogen atom, [H] | 462